Calculated forces (±0.00018 hartree/bohr), one bond to hydrogen stretched or pressed. Atoms in the order of the SMILES, hydrogens last

molecule	bond	relaxed length (bohr)	length (bohr)	force on H, away from its neighbour (hartree/bohr)	energy above the relaxed shape (hartree)
COC(=O)CNC(=O)CN[N+](=O)[O-]	C5–H18	2.062	1.897	0.0715	0.0054